## Geometry and vibrations (computed, isolated molecules, Å, at the energy minimum)

### CCc1cnc(OC(C)=O)cn1, C8H10N2O2

22
CCc1cnc(OC(C)=O)cn1
H 0.86 3.62 0.42
H 0.37 -4.85 -0.72
C -0.86 1.45 0.36
C -0.59 0.69 1.50
C -1.19 2.91 0.43
C 1.15 -2.88 -0.53
C -0.48 -0.40 -0.92
H 0.13 3.48 -1.18
H 1.51 -4.64 0.59
H 2.11 -4.69 -1.09
H -2.11 3.08 -0.13
N -0.26 -0.61 1.44
N -0.80 0.89 -0.86
C 1.30 -4.37 -0.44
H -0.33 4.82 -0.11
O 1.87 -2.12 -1.12
C -0.06 3.76 -0.14
O 0.05 -2.48 0.18
H -0.64 1.13 2.48
H -0.43 -0.86 -1.90
C -0.21 -1.13 0.24
H -1.38 3.18 1.47

Harmonic vibrations (cm^-1): 30, 44, 64, 74, 95, 155, 214, 236, 319, 332, 426, 437, 442, 514, 573, 596, 647, 669, 751, 795, 813, 867, 915, 945, 951, 993, 1030, 1053, 1072, 1079, 1096, 1202, 1241, 1258, 1274, 1290, 1329, 1356, 1395, 1411, 1412, 1480, 1487, 1490, 1505, 1509, 1521, 1592, 1628, 1827, 3044, 3053, 3068, 3097, 3123, 3134, 3144, 3182, 3186, 3202
Zero-point energy: 109.6 kcal/mol
Entropy at 298.15 K (vibrations below 60 cm^-1 counted as 60): 454.7 J/(mol K)
Rotational constants (GHz): 2.803, 0.464, 0.432

### CN(C)c1cnc(CN)cn1, C7H12N4

23
CN(C)c1cnc(CN)cn1
H 2.29 -0.59 2.22
C 0.53 -0.61 0.13
H 2.79 -2.25 1.92
N 1.55 -1.48 0.47
H -2.77 1.98 -1.95
H -1.39 0.05 -2.39
N -1.96 3.58 -0.88
H 1.63 -2.45 -1.37
H 1.16 -1.93 2.51
H 0.91 -3.43 -0.08
H -3.26 2.09 -0.27
C -2.41 2.19 -0.94
C 1.95 -1.56 1.86
H -1.17 3.70 -1.51
C 1.69 -2.69 -0.32
C -1.37 1.17 -0.56
H 2.66 -3.13 -0.10
N -0.02 -0.74 -1.07
N -0.84 1.28 0.67
C -0.95 0.16 -1.41
C 0.09 0.40 1.01
H -1.60 3.75 0.05
H 0.49 0.50 2.01

Harmonic vibrations (cm^-1): 46, 66, 85, 127, 158, 166, 225, 252, 286, 359, 368, 427, 443, 492, 548, 587, 651, 716, 798, 845, 883, 904, 936, 953, 981, 1039, 1088, 1111, 1129, 1153, 1165, 1199, 1234, 1267, 1278, 1347, 1366, 1388, 1402, 1429, 1446, 1479, 1490, 1495, 1504, 1512, 1526, 1553, 1577, 1633, 1669, 2995, 3003, 3050, 3093, 3097, 3108, 3141, 3165, 3172, 3200, 3491, 3574
Zero-point energy: 122.8 kcal/mol
Entropy at 298.15 K (vibrations below 60 cm^-1 counted as 60): 438.6 J/(mol K)
Rotational constants (GHz): 3.148, 0.590, 0.516

### CN(C)c1cnc(Cc2ccccc2)cn1, C13H15N3

31
CN(C)c1cnc(Cc2ccccc2)cn1
H 2.06 -2.22 0.73
H 1.11 -1.54 -3.38
H 2.26 0.13 -2.17
H 3.06 -0.26 -0.64
C -0.73 1.99 0.92
N 1.14 0.49 0.92
H -2.52 3.26 3.40
C -2.79 3.27 0.88
H 0.30 -3.86 -3.58
N -0.77 2.02 -0.41
C 1.22 -3.89 -0.32
C 1.11 0.54 -0.42
H -2.21 1.53 3.23
N -1.63 2.77 1.61
H 0.27 1.13 2.66
C 2.11 -0.29 -1.18
H 1.26 -4.55 0.54
H -0.88 2.65 3.56
H -2.47 3.69 -0.07
C -1.82 2.53 3.02
H 0.10 1.34 -2.14
C 0.23 1.20 1.58
C 1.65 -1.73 -1.31
C 1.14 -2.20 -2.52
C 0.15 1.30 -1.06
C 0.72 -4.36 -1.54
C 0.68 -3.51 -2.63
H 0.36 -5.37 -1.62
H -3.52 2.48 0.68
C 1.68 -2.59 -0.21
H -3.26 4.04 1.48

Harmonic vibrations (cm^-1): 13, 29, 38, 77, 93, 131, 159, 184, 214, 219, 301, 356, 367, 398, 410, 428, 472, 497, 535, 550, 615, 628, 652, 709, 721, 771, 794, 836, 858, 864, 898, 924, 935, 954, 981, 987, 1004, 1019, 1040, 1050, 1087, 1096, 1130, 1156, 1166, 1174, 1199, 1205, 1227, 1234, 1264, 1275, 1326, 1342, 1350, 1364, 1389, 1425, 1446, 1478, 1481, 1488, 1494, 1504, 1512, 1526, 1532, 1554, 1575, 1632, 1633, 1652, 2993, 3003, 3054, 3092, 3107, 3107, 3141, 3164, 3167, 3170, 3178, 3188, 3196, 3200, 3206
Zero-point energy: 162.4 kcal/mol
Entropy at 298.15 K (vibrations below 60 cm^-1 counted as 60): 505.9 J/(mol K)
Rotational constants (GHz): 1.256, 0.245, 0.238